**Geometry (calculated, isolated molecules, Å, at the energy minimum)**

OCCCSCc1ccncc1, C9H13NOS

Rotational constants (GHz): 1.653, 0.453, 0.413

25
C9H13NOS
H -1.30 0.61 -0.83
H -1.91 -3.01 -1.61
C -1.59 -1.43 -0.17
H 1.75 2.27 -1.30
H 0.02 2.27 3.26
H -1.01 -1.30 0.75
H 0.51 0.09 2.18
H 1.24 4.35 -0.06
N 0.60 3.41 1.65
C 1.08 3.39 0.41
O -0.14 -3.37 -0.59
H -2.03 -3.52 0.07
C 1.48 -0.30 -0.35
H 0.35 -2.86 -1.25
C 0.68 1.01 1.64
C -1.17 -0.40 -1.22
H -2.63 -1.23 0.08
C 0.41 2.24 2.25
H -1.80 -0.50 -2.11
C 1.38 2.22 -0.28
H 2.52 -0.32 -0.69
H 1.33 -1.15 0.32
C 1.18 0.99 0.34
S 0.52 -0.54 -1.87
C -1.47 -2.89 -0.62

OCCSCB(O)O, C3H9BO3S

Rotational constants (GHz): 3.818, 0.735, 0.676

17
C3H9BO3S
H 1.18 1.81 0.75
H 1.02 0.15 2.45
H -1.13 0.95 0.25
H -1.34 -2.32 -1.19
C 1.93 1.07 1.03
H 2.62 -0.85 0.35
O 1.80 0.70 2.39
H 2.91 1.53 0.93
O -2.20 -1.91 -1.31
O -3.34 0.12 -1.02
H -4.07 -0.41 -1.36
S 0.28 -1.02 0.28
C 1.84 -0.13 0.10
C -0.89 0.15 -0.44
H -0.41 0.60 -1.32
B -2.19 -0.60 -0.94
H 1.96 0.17 -0.94

OCCSCCc1ccccc1, C10H14OS

Rotational constants (GHz): 1.182, 0.653, 0.532

26
C10H14OS
C -0.72 -1.06 0.64
C -0.17 0.22 2.62
H 1.31 2.94 -1.06
H 1.71 0.26 -0.32
H 0.09 1.89 -0.33
C 1.03 -0.47 2.75
C 0.96 1.90 -0.99
H -2.32 -0.37 -2.34
H -0.42 0.99 3.33
S 0.08 -0.31 -2.44
O 2.03 1.17 -0.44
C -1.53 -0.25 -1.60
H -1.43 -2.30 -0.95
C -1.04 -0.08 1.58
C 0.48 -1.76 0.78
H 1.72 -0.24 3.55
H 1.45 1.48 -3.04
C -1.65 -1.32 -0.52
H -1.64 0.74 -1.16
H -2.68 -1.34 -0.17
C 1.35 -1.47 1.83
H 2.28 -2.01 1.92
C 0.58 1.42 -2.38
H 0.73 -2.53 0.07
H -0.21 2.04 -2.81
H -1.97 0.47 1.49

OCCSCOc1ccccc1, C9H12O2S

Rotational constants (GHz): 1.574, 0.477, 0.413

24
C9H12O2S
C 0.85 0.66 0.56
H 4.22 0.58 0.32
H -1.99 -0.35 1.77
H -1.54 1.32 1.38
C -1.47 0.28 1.06
C -2.76 -1.58 -0.59
O -0.12 -0.15 1.10
C 1.66 2.62 -0.56
H -2.06 -3.54 -1.08
H 3.79 2.75 -0.81
C 3.21 0.95 0.21
H -0.41 2.24 -0.22
S -2.28 0.16 -0.55
C 0.59 1.87 -0.07
H -3.48 -1.63 -1.41
C 2.97 2.17 -0.43
H 1.46 3.56 -1.06
H -0.35 -1.95 0.48
C -1.63 -2.57 -0.85
H -1.05 -2.24 -1.72
C 2.15 0.20 0.70
H 2.32 -0.75 1.20
O -0.80 -2.77 0.27
H -3.27 -1.84 0.33